Computed bond dissociation enthalpies (isolated molecules, 298.15 K, some bonds left out, machine-learned potential, ±2 kJ/mol):

CC(C)(C)Nc1ccccc1

| bond | radicals formed | bond dissociation enthalpy (kJ/mol) |
| --- | --- | --- |
| C-C | methyl radical ([CH3]) + C[C](C)Nc1ccccc1 | 336 |
| C-N | tert-butyl radical (C[C](C)C) + [NH]c1ccccc1 | 290 |
| C-N | CC(C)(C)[NH] + phenyl radical ([c]1ccccc1) | 407 |
| C-H | [CH2]C(C)(C)Nc1ccccc1 + hydrogen atom ([H]) | 421 |
| N-H | CC(C)(C)[N]c1ccccc1 + hydrogen atom ([H]) | 376 |
| C-H | CC(C)(C)Nc1[c]cccc1 + hydrogen atom ([H]) | 462 |
| C-H | CC(C)(C)Nc1c[c]ccc1 + hydrogen atom ([H]) | 470 |
| C-H | CC(C)(C)Nc1cc[c]cc1 + hydrogen atom ([H]) | 473 |

OCC=Cc1cccc(CO)c1

| bond | radicals formed | bond dissociation enthalpy (kJ/mol) |
| --- | --- | --- |
| C-O | hydroxyl radical ([OH]) + [CH2]C=Cc1cccc(CO)c1 | 314 |
| C-C | [CH2]O + [CH]=Cc1cccc(CO)c1 | 413 |
| C-C | [CH]=CCO + OCc1c[c]ccc1 | 488 |
| C-C | OCC=Cc1c[c]ccc1 + [CH2]O | 415 |
| C-O | [CH2]c1cccc(C=CCO)c1 + hydroxyl radical ([OH]) | 341 |
| O-H | [O]CC=Cc1cccc(CO)c1 + hydrogen atom ([H]) | 442 |
| C-H | O[CH]C=Cc1cccc(CO)c1 + hydrogen atom ([H]) | 319 |
| C-H | OC[C]=Cc1cccc(CO)c1 + hydrogen atom ([H]) | 458 |
| C-H | OCC=[C]c1cccc(CO)c1 + hydrogen atom ([H]) | 435 |
| C-H | OCC=Cc1[c]ccc(CO)c1 + hydrogen atom ([H]) | 470 |
| C-H | OCC=Cc1c[c]cc(CO)c1 + hydrogen atom ([H]) | 471 |
| C-H | OCC=Cc1cc[c]c(CO)c1 + hydrogen atom ([H]) | 473 |
| C-H | O[CH]c1cccc(C=CCO)c1 + hydrogen atom ([H]) | 349 |
| O-H | [O]Cc1cccc(C=CCO)c1 + hydrogen atom ([H]) | 440 |
| C-H | OCC=Cc1[c]c(CO)ccc1 + hydrogen atom ([H]) | 470 |

CSC(=Cc1ccc(C#N)cc1)C1CC1

| bond | radicals formed | bond dissociation enthalpy (kJ/mol) |
| --- | --- | --- |
| C-S | methyl radical ([CH3]) + N#Cc1ccc(C=C([S])C2CC2)cc1 | 271 |
| C-S | C[S] + N#Cc1ccc(C=[C]C2CC2)cc1 | 338 |
| C-C | [CH]=C(SC)C1CC1 + N#Cc1cc[c]cc1 | 488 |
| C-C | CSC(=Cc1cc[c]cc1)C1CC1 + [C]#N | 564 |
| C-C | CS[C]=Cc1ccc(C#N)cc1 + [CH]1CC1 | 427 |
| C-H | [CH2]SC(=Cc1ccc(C#N)cc1)C1CC1 + hydrogen atom ([H]) | 399 |
| C-H | CSC(=[C]c1ccc(C#N)cc1)C1CC1 + hydrogen atom ([H]) | 423 |
| C-H | CSC(=Cc1[c]cc(C#N)cc1)C1CC1 + hydrogen atom ([H]) | 465 |
| C-H | CSC(=Cc1c[c]c(C#N)cc1)C1CC1 + hydrogen atom ([H]) | 478 |
| C-H | CSC(=Cc1ccc(C#N)cc1)[C]1CC1 + hydrogen atom ([H]) | 392 |
| C-H | CSC(=Cc1ccc(C#N)cc1)C1[CH]C1 + hydrogen atom ([H]) | 453 |

CCC(=O)C(O)S

| bond | radicals formed | bond dissociation enthalpy (kJ/mol) |
| --- | --- | --- |
| C-C | methyl radical ([CH3]) + [CH2]C(=O)C(O)S | 353 |
| C-C | ethyl radical ([CH2]C) + O=[C]C(O)S | 368 |
| C-C | CC[C]=O + O[CH]S | 328 |
| C-O | CCC(=O)[CH]S + hydroxyl radical ([OH]) | 333 |
| C-S | CCC(=O)[CH]O + sulfanyl radical ([SH]) | 239 |
| C-H | [CH2]CC(=O)C(O)S + hydrogen atom ([H]) | 426 |
| C-H | C[CH]C(=O)C(O)S + hydrogen atom ([H]) | 379 |
| C-H | CCC(=O)[C](O)S + hydrogen atom ([H]) | 347 |
| O-H | CCC(=O)C([O])S + hydrogen atom ([H]) | 444 |
| S-H | CCC(=O)C(O)[S] + hydrogen atom ([H]) | 368 |

CC(=COC(F)(F)F)Cc1ccccc1

| bond | radicals formed | bond dissociation enthalpy (kJ/mol) |
| --- | --- | --- |
| C-C | methyl radical ([CH3]) + FC(F)(F)OC=[C]Cc1ccccc1 | 435 |
| C-O | [CH]=C(C)Cc1ccccc1 + [O]C(F)(F)F | 464 |
| C-O | CC(=C[O])Cc1ccccc1 + F[C](F)F | 316 |
| C-F | CC(=CO[C](F)F)Cc1ccccc1 + fluorine atom ([F]) | 535 |
| C-C | C[C]=COC(F)(F)F + benzyl radical ([CH2]c1ccccc1) | 379 |
| C-C | [CH2]C(C)=COC(F)(F)F + phenyl radical ([c]1ccccc1) | 374 |
| C-H | [CH2]C(=COC(F)(F)F)Cc1ccccc1 + hydrogen atom ([H]) | 372 |
| C-H | CC(=[C]OC(F)(F)F)Cc1ccccc1 + hydrogen atom ([H]) | 470 |
| C-H | CC([CH]c1ccccc1)=COC(F)(F)F + hydrogen atom ([H]) | 348 |
| C-H | CC(=COC(F)(F)F)Cc1[c]cccc1 + hydrogen atom ([H]) | 472 |
| C-H | CC(=COC(F)(F)F)Cc1c[c]ccc1 + hydrogen atom ([H]) | 471 |
| C-H | CC(=COC(F)(F)F)Cc1cc[c]cc1 + hydrogen atom ([H]) | 472 |

NC(Br)CCF

| bond | radicals formed | bond dissociation enthalpy (kJ/mol) |
| --- | --- | --- |
| C-N | amino radical ([NH2]) + FCC[CH]Br | 380 |
| C-Br | N[CH]CCF + bromine atom ([Br]) | 285 |
| C-C | N[CH]Br + [CH2]CF | 375 |
| C-F | [CH2]CC(N)Br + fluorine atom ([F]) | 472 |
| N-H | [NH]C(Br)CCF + hydrogen atom ([H]) | 433 |
| C-H | N[C](Br)CCF + hydrogen atom ([H]) | 397 |
| C-H | NC(Br)C[CH]F + hydrogen atom ([H]) | 419 |

NCCNC(=O)NCC(F)(F)F

| bond | radicals formed | bond dissociation enthalpy (kJ/mol) |
| --- | --- | --- |
| C-N | amino radical ([NH2]) + [CH2]CNC(=O)NCC(F)(F)F | 372 |
| C-C | [CH2]N + [CH2]NC(=O)NCC(F)(F)F | 332 |
| C-N | [CH2]CN + [NH]C(=O)NCC(F)(F)F | 397 |
| C-N | [NH]CCN + O=[C]NCC(F)(F)F | 406 |
| C-N | NCCN[C]=O + [NH]CC(F)(F)F | 400 |
| C-N | [NH]C(=O)NCCN + [CH2]C(F)(F)F | 388 |
| C-C | [CH2]NC(=O)NCCN + F[C](F)F | 394 |
| C-F | NCCNC(=O)NC[C](F)F + fluorine atom ([F]) | 537 |
| N-H | [NH]CCNC(=O)NCC(F)(F)F + hydrogen atom ([H]) | 419 |
| C-H | N[CH]CNC(=O)NCC(F)(F)F + hydrogen atom ([H]) | 385 |
| C-H | NC[CH]NC(=O)NCC(F)(F)F + hydrogen atom ([H]) | 391 |
| N-H | NCC[N]C(=O)NCC(F)(F)F + hydrogen atom ([H]) | 437 |
| N-H | NCCNC(=O)[N]CC(F)(F)F + hydrogen atom ([H]) | 431 |
| C-H | NCCNC(=O)N[CH]C(F)(F)F + hydrogen atom ([H]) | 395 |

CS(=O)c1cccc(C=Cc2ccc(F)cc2)c1

| bond | radicals formed | bond dissociation enthalpy (kJ/mol) |
| --- | --- | --- |
| C-S | methyl radical ([CH3]) + O=[S]c1cccc(C=Cc2ccc(F)cc2)c1 | 215 |
| C-S | C[S]=O + Fc1ccc(C=Cc2c[c]ccc2)cc1 | 277 |
| C-C | CS(=O)c1c[c]ccc1 + [CH]=Cc1ccc(F)cc1 | 492 |
| C-C | [CH]=Cc1cccc(S(C)=O)c1 + Fc1cc[c]cc1 | 494 |
| C-F | CS(=O)c1cccc(C=Cc2cc[c]cc2)c1 + fluorine atom ([F]) | 530 |
| C-H | [CH2]S(=O)c1cccc(C=Cc2ccc(F)cc2)c1 + hydrogen atom ([H]) | 428 |
| C-H | CS(=O)c1[c]ccc(C=Cc2ccc(F)cc2)c1 + hydrogen atom ([H]) | 473 |
| C-H | CS(=O)c1c[c]cc(C=Cc2ccc(F)cc2)c1 + hydrogen atom ([H]) | 472 |
| C-H | CS(=O)c1cc[c]c(C=Cc2ccc(F)cc2)c1 + hydrogen atom ([H]) | 471 |
| C-H | CS(=O)c1cccc([C]=Cc2ccc(F)cc2)c1 + hydrogen atom ([H]) | 437 |
| C-H | CS(=O)c1cccc(C=[C]c2ccc(F)cc2)c1 + hydrogen atom ([H]) | 436 |
| C-H | CS(=O)c1cccc(C=Cc2[c]cc(F)cc2)c1 + hydrogen atom ([H]) | 469 |
| C-H | CS(=O)c1cccc(C=Cc2c[c]c(F)cc2)c1 + hydrogen atom ([H]) | 481 |
| C-H | CS(=O)c1[c]c(C=Cc2ccc(F)cc2)ccc1 + hydrogen atom ([H]) | 470 |